# Bond dissociation enthalpies (calculated, isolated molecules, 298.15 K, some bonds left out, ±0.5 kcal/mol)

## C=CCCC(=O)O

bond: radicals formed; bond dissociation enthalpy (kcal/mol)
C-C: [CH]=C + [CH2]CC(=O)O; 100.4
C-C: [CH2]C=C + [CH2]C(=O)O; 71.5
C-C: [CH2]CC=C + O=[C]O; 93.3
C-O: C=CCC[C]=O + [OH]; 109.4
C-H: [CH]=CCCC(=O)O + [H]; 111.6
C-H: C=[C]CCC(=O)O + [H]; 108.1
C-H: C=C[CH]CC(=O)O + [H]; 85.6
C-H: C=CC[CH]C(=O)O + [H]; 94.5
O-H: C=CCCC([O])=O + [H]; 109.8

## CSC(=O)C(=O)OC(F)(F)F

C-S: [CH3] + O=C([S])C(=O)OC(F)(F)F; 78.9
C-S: C[S] + O=[C]C(=O)OC(F)(F)F; 76.5
C-C: CS[C]=O + O=[C]OC(F)(F)F; 76.1
C-O: CSC(=O)[C]=O + [O]C(F)(F)F; 99.7
C-F: CSC(=O)C(=O)O[C](F)F + [F]; 127.0
C-H: [CH2]SC(=O)C(=O)OC(F)(F)F + [H]; 95.7

## COc1cccc(C(=O)NCBr)c1

C-O: [CH3] + [O]c1cccc(C(=O)NCBr)c1; 66.5
C-O: C[O] + O=C(NCBr)c1c[c]ccc1; 102.9
C-C: COc1c[c]ccc1 + O=[C]NCBr; 103.0
C-N: COc1cccc([C]=O)c1 + [NH]CBr; 96.1
C-N: COc1cccc(C([NH])=O)c1 + [CH2]Br; 94.4
C-Br: [CH2]NC(=O)c1cccc(OC)c1 + [Br]; 63.9
C-H: [CH2]Oc1cccc(C(=O)NCBr)c1 + [H]; 98.4
C-H: COc1[c]ccc(C(=O)NCBr)c1 + [H]; 113.3
C-H: COc1c[c]cc(C(=O)NCBr)c1 + [H]; 113.0
C-H: COc1cc[c]c(C(=O)NCBr)c1 + [H]; 111.6
N-H: COc1cccc(C(=O)[N]CBr)c1 + [H]; 107.1
C-H: COc1cccc(C(=O)N[CH]Br)c1 + [H]; 96.1
C-H: COc1[c]c(C(=O)NCBr)ccc1 + [H]; 113.5

## O=[N+]([O-])C=NCOC(F)(F)F

C-N: [N]=C[N+](=O)[O-] + [CH2]OC(F)(F)F; 82.8
C-O: [CH2]N=C[N+](=O)[O-] + [O]C(F)(F)F; 85.5
C-O: [O]CN=C[N+](=O)[O-] + F[C](F)F; 102.4
C-F: O=[N+]([O-])C=NCO[C](F)F + [F]; 128.0
C-H: O=[N+]([O-])[C]=NCOC(F)(F)F + [H]; 104.8
C-H: O=[N+]([O-])C=N[CH]OC(F)(F)F + [H]; 81.5
C-N: O=[N+][O-] + [CH]=NCOC(F)(F)F; 57.1